## Acidities of CC(=O)NC1CCCCO1, calculated (gas phase, 298.15 K, from a machine-learned potential, ±2 kJ/mol)

ion formed,atom,deprotonation enthalpy (kJ/mol)
CC(=O)[N-]C1CCCCO1,N,1486
[CH2-]C(=O)NC1CCCCO1,C,1574